A distorted molecule, calculated forces (hartree/bohr, ±0.00018) and positions (bohr). Atoms in the order of the SMILES, hydrogens last

## O[C@H]1CC[C@@H](c2ccncc2)CC1

Energy above the relaxed shape: 0.2725 hartree

28
forces, positions
O -0.0047 -0.0003 0.0067 -5.492 -0.492 2.321
C -0.1167 0.0282 0.0409 -4.307 1.978 2.208
C 0.1011 0.1118 -0.0263 -2.118 1.756 3.770
C 0.0333 0.0827 -0.0616 -0.061 0.124 2.788
C -0.1257 -0.3829 0.0201 0.562 1.155 -0.153
C 0.0690 0.1520 0.0231 2.410 -0.791 -1.497
C -0.0315 -0.1497 0.0305 2.066 -3.214 -1.797
C 0.0468 0.1896 0.0010 3.938 -5.017 -2.582
N -0.0751 -0.2485 -0.0059 6.354 -3.710 -3.254
C 0.0366 0.1467 0.0162 6.523 -1.450 -3.391
C -0.0824 -0.0574 -0.0083 4.912 0.268 -2.223
C 0.0538 0.1200 -0.0549 -2.141 0.588 -1.482
C -0.0286 -0.1832 -0.0373 -4.105 2.794 -0.435
H -0.0013 -0.0021 -0.0180 -5.714 -0.764 4.134
H 0.0420 -0.0257 -0.0152 -5.904 3.365 3.175
H -0.0234 -0.0187 0.0667 -2.324 1.779 5.660
H -0.0263 -0.0516 -0.0090 -1.094 3.998 3.835
H -0.0225 -0.0805 -0.0111 -0.646 -1.656 2.747
H 0.0160 0.0064 0.0265 1.736 0.183 3.641
H 0.0817 0.2766 -0.0143 1.003 2.724 -0.243
H 0.0183 0.0237 -0.0321 0.444 -4.226 -0.677
H 0.0046 -0.0716 -0.0039 3.474 -6.845 -2.585
H -0.0010 0.0152 -0.0009 8.377 -0.900 -4.096
H 0.0098 0.0408 0.0027 5.188 2.189 -2.188
H -0.0096 0.0007 0.0338 -1.736 1.038 -3.627
H -0.0197 -0.0401 0.0205 -2.603 -1.288 -1.727
H 0.0332 0.0883 -0.0172 -3.334 4.440 -0.762
H 0.0221 0.0297 0.0270 -5.862 2.167 -1.595